## Electron affinities of radicals, computed (isolated molecules, 298.15 K, ±0.5 kcal/mol)

radical	anion	electron affinity (kcal/mol)
[CH2]C(=O)c1ccc(F)s1	[CH2-]C(=O)c1ccc(F)s1	52.5
[CH2]C(=O)c1ccc(N)s1	[CH2-]C(=O)c1ccc(N)s1	45.6
CC(C)(C)c1ccc(C([O])=O)s1	CC(C)(C)c1ccc(C(=O)[O-])s1	85.2
CC(C)c1ccc(C([NH])=O)s1	CC(C)c1ccc(C([NH-])=O)s1	71.0